Conformers (calculated, isolated molecules, atoms numbered as in the SMILES, hydrogens last, from a machine-learned potential, ±0.004 eV)

CSCC(=O)c1nc(F)c(S(N)(=O)=O)c(F)c1S(C)(=O)=O:

| conformer | shape | energy above the lowest (eV) |
| --- | --- | --- |
| 1 | C1-S2-C3-C4 -78°; S2-C3-C4-O5 123°; C3-C4-C6-N7 -45°; C8-C10-S11-N12 57°; C10-S11-N12-H27 118° | 0.000 |
| 2 | C1-S2-C3-C4 68°; S2-C3-C4-O5 1°; C3-C4-C6-N7 -66°; C8-C10-S11-N12 -53°; C10-S11-N12-H27 106° | 0.062 |
| 3 | C1-S2-C3-C4 62°; S2-C3-C4-O5 -121°; C3-C4-C6-N7 -95°; C8-C10-S11-N12 56°; C10-S11-N12-H27 118° | 0.066 |
| 4 | C1-S2-C3-C4 -68°; S2-C3-C4-O5 -3°; C3-C4-C6-N7 -67°; C8-C10-S11-N12 126°; C10-S11-N12-H27 106° | 0.079 |

CSCC(=O)c1nc(N(C)C)nn1C:

| conformer | shape | energy above the lowest (eV) |
| --- | --- | --- |
| 1 | C1-S2-C3-C4 -72°; S2-C3-C4-O5 92°; C3-C4-C6-N7 -10°; N7-C8-N9-C10 166° | 0.000 |
| 2 | C1-S2-C3-C4 72°; S2-C3-C4-O5 -92°; C3-C4-C6-N7 10°; N7-C8-N9-C10 163° | 0.005 |
| 3 | C1-S2-C3-C4 -105°; S2-C3-C4-O5 -98°; C3-C4-C6-N7 13°; N7-C8-N9-C10 167° | 0.045 |
| 4 | C1-S2-C3-C4 -68°; S2-C3-C4-O5 2°; C3-C4-C6-N7 -1°; N7-C8-N9-C10 -25° | 0.083 |